## Calculated effects of one substituent (gas phase, 298.15 K, ±0.5 kcal/mol)

### Hydrogenation of the C#C bond to C=C with [H][H]

| substituent | molecule | product | reaction enthalpy (kcal/mol) |
| --- | --- | --- | --- |
| acetoxy | CC#COC(C)=O | CC=COC(C)=O | -53.5 |
| trifluoromethyl | CC#CC(F)(F)F | CC=CC(F)(F)F | -46.0 |
| methoxycarbonyl | CC#CC(=O)OC | CC=CC(=O)OC | -45.3 |
| carbamoyl | CC#CC(N)=O | CC=CC(N)=O | -43.4 |
| 2-hydroxyethyl | CC#CCCO | CC=CCCO | -38.4 |

### Hydrogenation of the C=O bond with [H][H]

| substituent | molecule | product | reaction enthalpy (kcal/mol) |
| --- | --- | --- | --- |
| methylthio | CSCC(C)C=O | CSCC(C)CO | -18.7 |
| fluoro | CC(C=O)CF | CC(CO)CF | -18.2 |
| hydroxymethyl | CC(C=O)CCO | CC(CO)CCO | -17.4 |
| hydroxy | CC(C=O)CO | CC(CO)CO | -16.9 |
| H | CC(C)C=O | CC(C)CO | -16.8 |